Bond strengths, calculated (gas phase, 298.15 K, some bonds left out, machine-learned potential, ±2 kJ/mol):

**NCc1cncc(F)c1**

| bond | radicals formed | bond dissociation enthalpy (kJ/mol) |
| --- | --- | --- |
| C-N | [NH2] + [CH2]c1cncc(F)c1 | 308.3 |
| C-H | N[CH]c1cncc(F)c1 + [H] | 333.3 |
| C-C | [CH2]N + Fc1c[c]cnc1 | 402.6 |
| N-H | [NH]Cc1cncc(F)c1 + [H] | 419.4 |
| C-H | NCc1[c]ncc(F)c1 + [H] | 451.4 |
| C-H | NCc1cn[c]c(F)c1 + [H] | 452.8 |
| C-H | NCc1[c]c(F)cnc1 + [H] | 481.2 |
| C-F | NCc1c[c]cnc1 + [F] | 524.9 |

**c1cc2c(s1)CC2**

| bond | radicals formed | bond dissociation enthalpy (kJ/mol) |
| --- | --- | --- |
| C-H | [CH]1Cc2ccsc21 + [H] | 380.6 |
| C-H | [CH]1Cc2sccc21 + [H] | 396.1 |
| C-H | [c]1csc2c1CC2 + [H] | 482.7 |
| C-H | [c]1cc2c(s1)CC2 + [H] | 489.6 |

**FC(F)C1CCCCO1**

| bond | radicals formed | bond dissociation enthalpy (kJ/mol) |
| --- | --- | --- |
| C-C | F[CH]F + [CH]1CCCCO1 | 384.5 |
| C-H | FC(F)[C]1CCCCO1 + [H] | 397.0 |
| C-H | FC(F)C1CCC[CH]O1 + [H] | 403.7 |
| C-H | FC(F)C1C[CH]CCO1 + [H] | 415.0 |
| C-H | FC(F)C1CC[CH]CO1 + [H] | 420.3 |
| C-H | FC(F)C1[CH]CCCO1 + [H] | 421.7 |
| C-H | F[C](F)C1CCCCO1 + [H] | 429.2 |
| C-F | [F] + F[CH]C1CCCCO1 | 508.3 |

**C=CCNC=CC(C)C**

| bond | radicals formed | bond dissociation enthalpy (kJ/mol) |
| --- | --- | --- |
| C-N | [CH2]C=C + CC(C)C=C[NH] | 229.5 |
| C-C | C=CCNC=C[CH]C + [CH3] | 299.8 |
| C-H | C=C[CH]NC=CC(C)C + [H] | 322.2 |
| C-H | C=CCNC=C[C](C)C + [H] | 345.4 |
| N-H | C=CC[N]C=CC(C)C + [H] | 351.6 |
| C-C | [CH]=C + [CH2]NC=CC(C)C | 385.7 |
| C-N | C=CC[NH] + [CH]=CC(C)C | 414.8 |
| C-C | [CH]=CNCC=C + C[CH]C | 415.8 |
| C-H | [CH2]C(C)C=CNCC=C + [H] | 428.5 |
| C-H | C=CCN[C]=CC(C)C + [H] | 448.9 |
| C-H | C=[C]CNC=CC(C)C + [H] | 452.7 |
| C-H | C=CCNC=[C]C(C)C + [H] | 459.3 |
| C-H | [CH]=CCNC=CC(C)C + [H] | 465.7 |

**FC(F)C1CNSC1**

| bond | radicals formed | bond dissociation enthalpy (kJ/mol) |
| --- | --- | --- |
| N-H | FC(F)C1C[N]SC1 + [H] | 330.3 |
| C-H | FC(F)C1[CH]SNC1 + [H] | 383.2 |
| C-C | F[CH]F + [CH]1CNSC1 | 389.7 |
| C-H | FC(F)C1[CH]NSC1 + [H] | 395.6 |
| C-H | FC(F)[C]1CNSC1 + [H] | 415.1 |
| C-H | F[C](F)C1CNSC1 + [H] | 424.2 |
| C-F | [F] + F[CH]C1CNSC1 | 507.6 |

**CN=C(C)C(=O)O**

| bond | radicals formed | bond dissociation enthalpy (kJ/mol) |
| --- | --- | --- |
| C-N | [CH3] + CC(=[N])C(=O)O | 325.1 |
| C-H | [CH2]N=C(C)C(=O)O + [H] | 358.8 |
| C-C | C[C]=NC + O=[C]O | 375.7 |
| C-H | [CH2]C(=NC)C(=O)O + [H] | 382.5 |
| C-C | CN=[C]C(=O)O + [CH3] | 388.7 |
| C-O | CN=C(C)[C]=O + [OH] | 461.7 |

**C1CSc2snnc2C1**

| bond | radicals formed | bond dissociation enthalpy (kJ/mol) |
| --- | --- | --- |
| C-H | [CH]1CCSc2snnc21 + [H] | 367.1 |
| C-H | [CH]1CCc2nnsc2S1 + [H] | 390.6 |
| C-H | [CH]1CSc2snnc2C1 + [H] | 412.7 |

**CC(=O)C1CCCCC1**

| bond | radicals formed | bond dissociation enthalpy (kJ/mol) |
| --- | --- | --- |
| C-C | C[C]=O + [CH]1CCCCC1 | 343.8 |
| C-C | [CH3] + O=[C]C1CCCCC1 | 349.8 |
| C-H | CC(=O)[C]1CCCCC1 + [H] | 370.5 |
| C-H | [CH2]C(=O)C1CCCCC1 + [H] | 400.9 |
| C-H | CC(=O)C1C[CH]CCC1 + [H] | 413.0 |
| C-H | CC(=O)C1[CH]CCCC1 + [H] | 413.8 |
| C-H | CC(=O)C1CC[CH]CC1 + [H] | 414.2 |